## Bonds broken and formed (computed, isolated molecules, 298.15 K, bond dissociation enthalpies in kJ/mol, machine-learned potential, ±2 kJ/mol)

N#CN1CCN(CO)CC1 + OO → N#CN1CCN(O)CC1 + OCO
Broken: N-C in N#CN1CCN(CO)CC1 346, O-O in OO 210
Formed: N-O in N#CN1CCN(O)CC1 264, C-O in OCO 413
ΔH = 556 - 677 = -121 kJ/mol

COCOC[N+](=O)[O-] + N → NC[N+](=O)[O-] + COCO
Broken: C-O in COCOC[N+](=O)[O-] 359, N-H in N 449
Formed: C-N in NC[N+](=O)[O-] 372, O-H in COCO 439
ΔH = 808 - 811 = -3 kJ/mol

Nc1nc(C(=O)O)cs1 + ClCl → Nc1nc(C(=O)O)c(Cl)s1 + Cl
Broken: C-H in Nc1nc(C(=O)O)cs1 506, Cl-Cl in ClCl 242
Formed: C-Cl in Nc1nc(C(=O)O)c(Cl)s1 409, H-Cl in Cl 431
ΔH = 748 - 840 = -92 kJ/mol